A relaxed molecule: calculated positions (nm); atoms in the order of the SMILES, hydrogens last

C/[N+]([O-])=C\c1cccs1

Bonds of each atom but hydrogen, with their lengths:
C1: N2 0.1468, H10 0.1088, H11 0.1082, H12 0.1088
N2: C1 0.1468, O3 0.1274, C4 0.1314
O3: N2 0.1274
C4: N2 0.1314, C5 0.1436, H13 0.1080
C5: C4 0.1436, C6 0.1381, S9 0.1733
C6: C5 0.1381, C7 0.1414, H14 0.1079
C7: C6 0.1414, C8 0.1365, H15 0.1078
C8: C7 0.1365, S9 0.1711, H16 0.1077
S9: C5 0.1733, C8 0.1711

Double bond: N2=C4
Aromatic bonds: C5:C6, C5:S9, C6:C7, C7:C8, C8:S9

N2=C4 E: O3 and C5 on opposite sides

atom x y z
C1 -0.1903 0.0441 0.1542
N2 -0.1827 -0.0800 0.0761
O3 -0.2791 -0.1616 0.0930
C4 -0.0831 -0.1051 -0.0059
C5 0.0319 -0.0244 -0.0358
C6 0.1279 -0.0651 -0.1264
C7 0.2336 0.0276 -0.1419
C8 0.2179 0.1381 -0.0634
S9 0.0747 0.1301 0.0299
H10 -0.1932 0.1298 0.0873
H11 -0.2819 0.0369 0.2114
H12 -0.1042 0.0517 0.2203
H13 -0.0920 -0.2002 -0.0563
H14 0.1209 -0.1589 -0.1792
H15 0.3173 0.0131 -0.2083
H16 0.2823 0.2240 -0.0548